# Computed enthalpies of isomers (isolated molecules, 298.15 K)

## C11H19N7O3S (±0.04 eV)

isomer	enthalpy above the lowest of these (eV)
CC(C)N1CCC[C@@H]1S(=O)(=O)NCCOc1nnn(C#N)n1	0.489
CCO[C@@]1(NO)[C@H]2CCCS[C@@H]2N(C(=O)c2nn[nH]n2)[C@@H]1N	0.000

## C10H9Cl2N (±0.01 eV)

isomer	enthalpy above the lowest of these (eV)
ClC/N=C\C=C/c1ccc(Cl)cc1	0.258
ClC/N=C/C=C\c1ccc(Cl)cc1	0.132
ClC/N=C\C=C\c1ccc(Cl)cc1	0.112
ClC/N=C/C=C/c1ccc(Cl)cc1	0.000

## C10H14O (±0.009 eV)

isomer	enthalpy above the lowest of these (eV)
C=CCC(=O)/C=C\CC1CC1	0.087
C=CCC(=O)/C=C/CC1CC1	0.000

## C3H2F3NO3 (±0.009 eV)

isomer	enthalpy above the lowest of these (eV)
O=[N+]([O-])/C=C\OC(F)(F)F	0.151
O=[N+]([O-])/C=C/OC(F)(F)F	0.000

## C11H20N4S2 (±0.012 eV)

isomer	enthalpy above the lowest of these (eV)
C[C@]1(SCNN)CC[C@@H](Sc2cn[nH]c2)CC1	0.027
C[C@]1(SCNN)CC[C@H](Sc2cn[nH]c2)CC1	0.000

## C17H26ClFO4 (±0.014 eV)

isomer	enthalpy above the lowest of these (eV)
CO[C@@H]1[C@@H](C(C)=O)CC[C@@]2([C@@H](C)CC(=O)O)[C@H](F)C[C@@H](C)[C@@]12Cl	0.299
CO[C@@H]1[C@@H](C(C)=O)CC[C@@]2([C@H](C)CC(=O)O)[C@@H](F)C[C@@H](C)[C@@]12Cl	0.253
CO[C@@H]1[C@@H](C(C)=O)CC[C@@]2([C@@H](C)CC(=O)O)[C@H](F)C[C@H](C)[C@@]12Cl	0.242
CO[C@@H]1[C@@H](C(C)=O)CC[C@]2([C@@H](C)CC(=O)O)[C@H](F)C[C@@H](C)[C@]12Cl	0.000

## C7H10O4 (±0.009 eV)

isomer	enthalpy above the lowest of these (eV)
CC(=O)O[C@@H](C=O)C[C@@H]1CO1	0.006
CC(=O)O[C@@H](C=O)C[C@H]1CO1	0.000

## C7H8N2O (±0.009 eV)

isomer	enthalpy above the lowest of these (eV)
C=C(C)CC(=O)/N=C/C#N	0.012
C=C(C)CC(=O)/N=C\C#N	0.000